Enthalpies of isomers, computed (gas phase, 298.15 K, from a machine-learned potential, ±0.2 kcal/mol)

C6H9Br:

| isomer | ΔH relative to the lowest isomer listed (kcal/mol) |
| --- | --- |
| C/C=C(\Br)C1CC1 | 0.0 |
| C/C=C(/Br)C1CC1 | 1.8 |

C9H17BrClF2N2O3PS:

| isomer | ΔH relative to the lowest isomer listed (kcal/mol) |
| --- | --- |
| CP(C)N(O)[C@@]1(S)[C@@H](Cl)[C@@H](C(O)(F)F)NCC[C@@]1(O)Br | 0.0 |
| CP(C)N(O)[C@@]1(S)[C@@H](Cl)[C@H](C(O)(F)F)NCC[C@@]1(O)Br | 4.6 |
| CP(C)N(O)[C@@]1(S)[C@@H](Cl)[C@H](C(O)(F)F)NCC[C@]1(O)Br | 3.6 |
| CP(C)N(O)[C@@]1(S)[C@@H](Cl)[C@@H](C(O)(F)F)NCC[C@]1(O)Br | 5.1 |